Geometry (computed, gas phase, Å, at the energy minimum)

29
C11H8F3N3O3S
C 0.4474 -2.5112 2.4711
O -0.6131 -3.3063 2.5953
F -2.2250 1.8206 3.0315
C 1.6932 -1.0757 0.8020
N 1.8194 -0.5813 -0.4164
S 0.3593 2.3851 1.3670
H -1.0610 -3.3344 1.7336
C -1.2155 1.1806 -0.2632
O -0.2173 0.3672 -3.0222
C -0.2278 1.8197 -1.0675
C -1.0136 1.3968 1.0680
H 2.4202 -0.8101 1.5571
H -1.0464 2.1831 -3.0118
O 1.2082 -2.2743 3.3672
F -2.9300 0.2523 1.7266
H 1.5386 3.0558 -0.6498
C 0.8704 -0.9572 -1.2905
H 0.9590 -1.2134 -3.3982
N -0.1304 -1.8058 -1.0513
H 1.8381 0.2080 -2.7810
C 0.6797 2.5019 -0.3072
H 0.7228 2.2091 -2.9367
H -2.0190 0.5758 -0.6557
C -1.8370 0.8597 2.1881
C 0.9276 -0.3887 -2.6888
C -0.1758 1.7083 -2.5622
N -0.2455 -2.2936 0.1767
C 0.6322 -1.9319 1.1003
F -1.1587 -0.0401 2.9177
SMILES: O=C(O)c1cnc(COCc2csc(C(F)(F)F)c2)nn1

31
C15H7FN4O4
C -0.4636 1.1968 -0.1539
O 1.8354 -6.5992 0.5820
N 2.0936 -6.0317 -0.6643
H 1.0272 -6.0503 2.3819
C -1.6042 3.6771 0.4543
C 1.1919 -2.5562 -1.2447
C -2.3135 4.8975 0.9027
C 0.6419 -2.2735 0.0610
H -2.4172 6.7338 0.6158
C 1.2674 -5.7061 1.3916
C 1.1207 -4.5150 0.7349
N -1.4112 1.2800 0.7680
H 2.1066 -3.9876 -2.5409
H -2.7231 2.4870 1.8126
C 0.1103 -0.9523 0.3566
H -0.2929 -0.7881 1.3574
C 0.1360 4.4389 -1.4400
C 1.6943 -3.7753 -1.5661
O -1.9042 5.9992 0.2555
H 1.1898 -1.7499 -1.9636
H 0.1880 -3.0062 2.0151
C -0.6000 3.6058 -0.5325
C -1.9528 2.4772 1.0547
F 0.0368 5.7313 -1.6090
O 0.8887 2.4463 -1.7730
C 0.6038 -3.2291 1.0415
N 0.9931 3.7798 -2.1560
C -0.0560 2.3655 -0.8173
O -3.1639 4.9098 1.7550
C 1.6627 -4.7894 -0.5594
N 0.1145 -0.0161 -0.5201
SMILES: O=C(O)c1cnc(/N=C/c2ccc3nocc3c2)c2onc(F)c12

31
C15H7FN4O4
C -1.0682 -1.8440 0.4148
N 1.3640 -2.2943 0.6074
H -2.3289 1.1894 1.4526
H 3.9419 4.3771 1.3539
N -4.4946 0.3551 -0.0732
C 2.6400 1.6790 0.3429
C -3.3475 -0.2515 0.1683
O -5.2031 -0.5424 -0.8661
C 2.7517 0.8870 1.4744
N 2.3258 -0.3890 1.5810
N 1.0461 0.3707 -2.7100
H -0.3320 -0.2262 1.6735
C 1.7369 -0.9583 0.5447
H 3.2145 1.2960 2.3600
O 3.6418 3.4699 1.4889
O 3.1056 3.7774 -0.6667
C -2.1228 -2.3492 -0.2973
C 1.5939 -0.2298 -0.6507
C -4.4877 -1.6464 -1.0779
C -1.1572 -0.5529 1.0576
H -4.9526 -2.4025 -1.6851
H -0.0101 -3.7408 0.4163
C 1.6308 1.3692 -2.1201
C 0.1494 -2.6673 0.4882
C -2.2595 0.2357 0.9519
H -2.0619 -3.3273 -0.7553
C 2.0261 1.0735 -0.7733
C -3.2793 -1.5404 -0.4445
F 1.7875 2.4846 -2.7775
C 3.1378 3.0682 0.3049
O 1.0116 -0.6705 -1.7837
SMILES: O=C(O)c1cnc(/N=C\c2ccc3nocc3c2)c2onc(F)c12

17
C6H5BrN2O3
N -1.6291 -1.9843 -1.3450
H 2.4018 -0.5099 0.1827
H -2.9492 -0.6761 -1.1610
C 1.5209 1.7108 1.3724
O -2.9192 -1.5240 -1.6425
C 1.3346 -0.3855 0.0698
H 1.4243 3.3083 2.3223
C -0.6634 0.8805 0.4533
O 0.7961 2.7343 1.8672
O 2.7127 1.6220 1.5282
H -1.1819 1.7368 0.8590
C 0.7014 0.7343 0.6319
C 0.5758 -1.2939 -0.6166
H -1.2468 -2.4685 -2.1436
Br 1.3449 -2.8120 -1.4184
C -0.8135 -1.0732 -0.7380
N -1.4096 0.0003 -0.2218
SMILES: O=C(O)c1cnc(NO)c(Br)c1

33
C13H12N2O5S
H 1.1915 0.9646 3.1105
C -0.1615 -0.4764 -2.4194
O 0.6725 -0.2608 1.5284
H -0.5464 -2.1537 0.4067
C -2.5966 -1.5322 0.6585
O -0.8933 -2.2864 -3.7828
N 0.5579 1.2806 -1.0014
C -0.6924 -0.3081 1.4737
H -1.1352 1.5157 2.5374
C -1.2684 -1.1636 -3.1677
N 1.0356 -1.0569 -2.4551
H -4.5183 -0.6534 1.0613
H -1.3910 1.1405 -1.6995
C -0.4061 0.6960 -1.7051
C 1.7442 0.6808 -1.0267
O -2.3897 -0.7394 -3.1939
C 2.7318 0.8511 1.6151
C -3.4493 -0.5611 1.1820
C 2.0084 -0.4737 -1.7528
O 4.2707 0.8351 -0.4906
S 3.0425 1.4238 -0.0457
C -2.9112 0.5232 1.8576
H 3.3495 1.5203 2.2151
C 1.2750 0.9241 2.0221
C -1.5309 0.6614 2.0097
H 0.7996 1.8101 1.5959
H 3.1078 -0.1665 1.6966
H -3.0031 -2.3801 0.1259
H 0.0560 -2.4030 -3.6111
H -3.5619 1.2796 2.2728
H 2.9927 -0.9177 -1.7651
O 2.8442 2.8381 -0.0596
C -1.2246 -1.4121 0.8070
SMILES: O=C(O)c1cnc(S(=O)(=O)CCOc2ccccc2)cn1

23
C8H6N4O4S
O -0.7720 4.1786 -2.3132
N 2.7243 -2.9315 0.1546
S -0.1296 -0.9667 1.8321
H 0.9005 2.6954 -0.9916
C 1.6575 -3.2012 -0.6541
C 0.9614 -1.9293 0.8879
C 2.2920 -2.1045 1.1499
N 0.5689 -2.6074 -0.2388
H 2.9223 -1.7178 1.9280
O -2.8996 3.5629 -2.0458
C 0.1157 2.0759 -0.5832
N -2.2169 1.5773 -0.4349
O 0.6309 -0.4112 2.9065
C -0.5542 0.3497 0.7021
H 3.6581 -3.2831 0.0426
O -1.3450 -1.6773 2.0720
C -1.5899 3.4493 -1.8256
H -2.6710 -0.0569 0.7706
H 1.7372 -3.8326 -1.5213
C -1.8873 0.5727 0.3777
H -3.3370 2.8578 -1.5401
N 0.4514 1.0798 0.2316
C -1.2179 2.3201 -0.9069
SMILES: O=C(O)c1cnc(S(=O)(=O)c2c[nH]cn2)cn1